**Conformers (computed, isolated molecules, atoms numbered as in the SMILES, hydrogens last, ±0.1 kcal/mol)**

**CC(=O)[C@H]1C[C@@H](CCO)C[C@@H](O)N1CCCN**

conformer: shape | relative energy (kcal/mol)
1: C1-C2-C4-C5 -72°; C5-C6-C7-C8 43°; C6-C7-C8-O9 59°; C7-C8-O9-H29 172°; C10-C11-O12-H33 78°; C2 on C4 equatorial; C7 on C6 equatorial; O12 on C11 equatorial; C14 on N13 equatorial; hydrogen bond O12-H···N17 1.96 Å | 0.00
2: C1-C2-C4-C5 -56°; C5-C6-C7-C8 64°; C6-C7-C8-O9 -176°; C7-C8-O9-H29 -61°; C10-C11-O12-H33 87°; C2 on C4 equatorial; C7 on C6 equatorial; O12 on C11 equatorial; C14 on N13 equatorial; hydrogen bond O12-H···N17 1.85 Å | 0.35
3: C1-C2-C4-C5 -77°; C5-C6-C7-C8 -67°; C6-C7-C8-O9 75°; C7-C8-O9-H29 179°; C10-C11-O12-H33 81°; C2 on C4 equatorial; C7 on C6 equatorial; O12 on C11 equatorial; C14 on N13 equatorial; hydrogen bond O12-H···N17 1.86 Å | 0.64
4: C1-C2-C4-C5 81°; C5-C6-C7-C8 62°; C6-C7-C8-O9 71°; C7-C8-O9-H29 -85°; C10-C11-O12-H33 154°; hydrogen bond O9-H···O12 1.87 Å; hydrogen bond N17-H···O3 2.17 Å | 2.44
5: C1-C2-C4-C5 -54°; C5-C6-C7-C8 -56°; C6-C7-C8-O9 -57°; C7-C8-O9-H29 -180°; C10-C11-O12-H33 179°; hydrogen bond O12-H···N17 1.95 Å | 2.62

**CC(=O)[C@H]1C[C@H](CN)[C@@H]2SCC[C@@H]21**

1: C1-C2-C4-C5 86°; C5-C6-C7-N8 64°; C6-C7-N8-H23 -174° | 0.00
2: C1-C2-C4-C5 84°; C5-C6-C7-N8 -177°; C6-C7-N8-H23 -171° | 0.01
3: C1-C2-C4-C5 166°; C5-C6-C7-N8 -178°; C6-C7-N8-H23 64° | 0.44
4: C1-C2-C4-C5 168°; C5-C6-C7-N8 67°; C6-C7-N8-H23 178° | 1.25
5: C1-C2-C4-C5 -45°; C5-C6-C7-N8 -178°; C6-C7-N8-H23 72° | 1.45